Heats of reaction (computed, gas phase, 298.15 K, machine-learned potential, ±3 kJ/mol)

reaction: heat of reaction (kJ/mol) | Gibbs energy of reaction (kJ/mol)
CC(=O)ON1CCOC(Cl)C1 + water, O -> CC(=O)ON1CCOC(O)C1 + hydrogen chloride, Cl: -3.8 | -0.4
CC(=O)ON1CCOC(F)C1 + chlorine, ClCl -> CC(=O)ON1CCOC(F)C1Cl + hydrogen chloride, Cl: -126.3 | -123.3
CC(=O)ON1CCOC(O)C1 -> CC(=O)ON1C=COCC1 + water, O: 62.8 | 12.7
CC(=O)ON1CCOC([N+](=O)[O-])C1 + 3 hydrogen, [H][H] -> CC(=O)ON1CCOC(N)C1 + 2 water, O: -462.4 | -452.1